## Calculated bond lengths and angles (gas phase, atoms numbered as in the SMILES, hydrogens last)

### c1nn[nH]c1[C@@H]1CO1

| bond | length (Å) |
| --- | --- |
| C1:N2 | 1.363 |
| N2:N3 | 1.301 |
| N3:N4 | 1.341 |
| N4:C5 | 1.349 |
| C5-C6 | 1.470 |
| C6-C7 | 1.466 |
| C7-O8 | 1.431 |
| C5:C1 | 1.372 |
| O8-C6 | 1.430 |
| C1-H9 | 1.074 |
| N4-H10 | 1.006 |
| C6-H11 | 1.082 |
| C7-H12 | 1.082 |
| C7-H13 | 1.082 |

| angle | value (degrees) |
| --- | --- |
| N2-C1-C5 | 108.6 |
| C1-N2-N3 | 109.0 |
| N2-N3-N4 | 107.1 |
| N3-N4-C5 | 111.7 |
| N4-C5-C6 | 122.0 |
| N4-C5-C1 | 103.6 |
| C6-C5-C1 | 134.4 |
| C5-C6-C7 | 121.1 |
| C5-C6-O8 | 114.5 |
| C7-C6-O8 | 59.2 |
| C6-C7-O8 | 59.1 |
| C7-O8-C6 | 61.7 |

### CN(C)[C@H]1CC[C@@H](C)CC1

| bond | length (Å) |
| --- | --- |
| C1-N2 | 1.451 |
| N2-C3 | 1.451 |
| N2-C4 | 1.471 |
| C4-C5 | 1.535 |
| C5-C6 | 1.527 |
| C6-C7 | 1.524 |
| C7-C8 | 1.520 |
| C7-C9 | 1.524 |
| C9-C10 | 1.528 |
| C10-C4 | 1.542 |
| C1-H11 | 1.100 |
| C1-H12 | 1.090 |
| C1-H13 | 1.086 |
| C3-H14 | 1.101 |
| C3-H15 | 1.089 |
| C3-H16 | 1.089 |
| C4-H17 | 1.092 |
| C5-H18 | 1.090 |
| C5-H19 | 1.094 |
| C6-H20 | 1.093 |
| C6-H21 | 1.093 |
| C7-H22 | 1.097 |
| C8-H23 | 1.090 |
| C8-H24 | 1.092 |
| C8-H25 | 1.090 |
| C9-H26 | 1.093 |
| C9-H27 | 1.093 |
| C10-H28 | 1.094 |
| C10-H29 | 1.092 |

| angle | value (degrees) |
| --- | --- |
| C1-N2-C3 | 109.3 |
| C1-N2-C4 | 116.3 |
| C3-N2-C4 | 111.5 |
| N2-C4-C5 | 112.8 |
| N2-C4-C10 | 116.3 |
| C5-C4-C10 | 111.3 |
| C4-C5-C6 | 116.3 |
| C5-C6-C7 | 111.9 |
| C6-C7-C8 | 111.4 |
| C6-C7-C9 | 109.3 |
| C8-C7-C9 | 111.4 |
| C7-C9-C10 | 112.0 |
| C9-C10-C4 | 115.2 |

### CN(C)[C@H]1CC[C@H](C)CC1

| bond | length (Å) |
| --- | --- |
| C1-N2 | 1.455 |
| N2-C3 | 1.455 |
| N2-C4 | 1.467 |
| C4-C5 | 1.528 |
| C5-C6 | 1.525 |
| C6-C7 | 1.522 |
| C7-C8 | 1.520 |
| C7-C9 | 1.523 |
| C9-C10 | 1.525 |
| C10-C4 | 1.528 |
| C1-H11 | 1.088 |
| C1-H12 | 1.086 |
| C1-H13 | 1.102 |
| C3-H14 | 1.102 |
| C3-H15 | 1.086 |
| C3-H16 | 1.088 |
| C4-H17 | 1.108 |
| C5-H18 | 1.089 |
| C5-H19 | 1.094 |
| C6-H20 | 1.092 |
| C6-H21 | 1.096 |
| C7-H22 | 1.096 |
| C8-H23 | 1.092 |
| C8-H24 | 1.090 |
| C8-H25 | 1.090 |
| C9-H26 | 1.092 |
| C9-H27 | 1.096 |
| C10-H28 | 1.094 |
| C10-H29 | 1.089 |

| angle | value (degrees) |
| --- | --- |
| C1-N2-C3 | 108.5 |
| C1-N2-C4 | 111.7 |
| C3-N2-C4 | 111.7 |
| N2-C4-C5 | 111.0 |
| N2-C4-C10 | 111.0 |
| C5-C4-C10 | 109.3 |
| C4-C5-C6 | 112.3 |
| C5-C6-C7 | 112.4 |
| C6-C7-C8 | 111.5 |
| C6-C7-C9 | 108.9 |
| C8-C7-C9 | 111.5 |
| C7-C9-C10 | 112.3 |
| C9-C10-C4 | 112.3 |

### C=C=CCC(F)F

| bond | length (Å) |
| --- | --- |
| C1=C2 | 1.307 |
| C2=C3 | 1.308 |
| C3-C4 | 1.503 |
| C4-C5 | 1.506 |
| C5-F6 | 1.359 |
| C5-F7 | 1.361 |
| C1-H8 | 1.081 |
| C1-H9 | 1.081 |
| C3-H10 | 1.083 |
| C4-H11 | 1.088 |
| C4-H12 | 1.091 |
| C5-H13 | 1.089 |

| angle | value (degrees) |
| --- | --- |
| C1-C2-C3 | 179.3 |
| C2-C3-C4 | 123.3 |
| C3-C4-C5 | 111.4 |
| C4-C5-F6 | 109.9 |
| C4-C5-F7 | 110.0 |
| F6-C5-F7 | 106.9 |

### C=CC[C@@H](C)C(F)(F)F

| bond | length (Å) |
| --- | --- |
| C1=C2 | 1.331 |
| C2-C3 | 1.497 |
| C3-C4 | 1.533 |
| C4-C5 | 1.523 |
| C4-C6 | 1.510 |
| C6-F7 | 1.341 |
| C6-F8 | 1.341 |
| C6-F9 | 1.340 |
| C1-H10 | 1.082 |
| C1-H11 | 1.080 |
| C2-H12 | 1.086 |
| C3-H13 | 1.091 |
| C3-H14 | 1.091 |
| C4-H15 | 1.093 |
| C5-H16 | 1.089 |
| C5-H17 | 1.087 |
| C5-H18 | 1.087 |

| angle | value (degrees) |
| --- | --- |
| C1-C2-C3 | 124.6 |
| C2-C3-C4 | 111.7 |
| C3-C4-C5 | 112.2 |
| C3-C4-C6 | 110.2 |
| C5-C4-C6 | 110.4 |
| C4-C6-F7 | 112.2 |
| C4-C6-F8 | 111.9 |
| C4-C6-F9 | 111.7 |
| F7-C6-F8 | 106.9 |
| F7-C6-F9 | 107.0 |
| F8-C6-F9 | 106.8 |

### O=C[C@@H]1C[C@@H]2CCO[C@@]2(Cc2cccc3ncncc23)C1

| bond | length (Å) |
| --- | --- |
| O1=C2 | 1.208 |
| C2-C3 | 1.504 |
| C3-C4 | 1.555 |
| C4-C5 | 1.515 |
| C5-C6 | 1.513 |
| C6-C7 | 1.553 |
| C7-O8 | 1.449 |
| O8-C9 | 1.420 |
| C9-C10 | 1.549 |
| C10-C11 | 1.509 |
| C11:C12 | 1.378 |
| C12:C13 | 1.412 |
| C13:C14 | 1.369 |
| C14:C15 | 1.412 |
| C15:N16 | 1.364 |
| N16:C17 | 1.308 |
| C17:N18 | 1.359 |
| N18:C19 | 1.313 |
| C19:C20 | 1.417 |
| C9-C21 | 1.521 |
| C21-C3 | 1.574 |
| C9-C5 | 1.523 |
| C20:C11 | 1.427 |
| C20:C15 | 1.415 |
| C2-H22 | 1.106 |
| C3-H23 | 1.093 |
| C4-H24 | 1.088 |
| C4-H25 | 1.089 |
| C5-H26 | 1.097 |
| C6-H27 | 1.089 |
| C6-H28 | 1.087 |
| C7-H29 | 1.092 |
| C7-H30 | 1.088 |
| C10-H31 | 1.090 |
| C10-H32 | 1.091 |
| C12-H33 | 1.082 |
| C13-H34 | 1.081 |
| C14-H35 | 1.080 |
| C17-H36 | 1.082 |
| C19-H37 | 1.079 |
| C21-H38 | 1.088 |
| C21-H39 | 1.089 |

| angle | value (degrees) |
| --- | --- |
| O1-C2-C3 | 125.4 |
| C2-C3-C4 | 114.1 |
| C2-C3-C21 | 110.3 |
| C4-C3-C21 | 107.7 |
| C3-C4-C5 | 100.8 |
| C4-C5-C6 | 131.6 |
| C4-C5-C9 | 104.3 |
| C6-C5-C9 | 101.8 |
| C5-C6-C7 | 99.1 |
| C6-C7-O8 | 108.3 |
| C7-O8-C9 | 106.1 |
| O8-C9-C10 | 109.9 |
| O8-C9-C21 | 117.7 |
| O8-C9-C5 | 102.0 |